Calculated conformers (gas phase, atoms numbered as in the SMILES, hydrogens last, from a machine-learned potential, ±0.1 kcal/mol)

O=C[C@@H]1CCC[C@H]1F

conformer: shape, energy above the lowest (kcal/mol)
1: O1-C2-C3-C4 116°, 0.00
2: O1-C2-C3-C4 -4°, 0.74
3: O1-C2-C3-C4 -120°, 1.34
4: O1-C2-C3-C4 -113°, 1.91

C=CC(C)(C)COC

1: C1-C2-C3-C4 -2°; C2-C3-C6-O7 176°; C3-C6-O7-C8 179°, 0.00
2: C1-C2-C3-C4 120°; C2-C3-C6-O7 -60°; C3-C6-O7-C8 178°, 0.13
3: C1-C2-C3-C4 119°; C2-C3-C6-O7 65°; C3-C6-O7-C8 -178°, 0.58
4: C1-C2-C3-C4 -120°; C2-C3-C6-O7 180°; C3-C6-O7-C8 -180°, 0.58
5: C1-C2-C3-C4 121°; C2-C3-C6-O7 68°; C3-C6-O7-C8 179°, 0.98